## Deprotonation enthalpies (calculated, isolated molecules, 298.15 K, from a machine-learned potential, ±0.5 kcal/mol)

### CC(C)(C)c1c[nH]c2cc(CN)ccc12

| ion formed | atom | deprotonation enthalpy (kcal/mol) |
| --- | --- | --- |
| CC(C)(C)c1c[n-]c2cc(CN)ccc12 | N | 346.8 |
| CC(C)(C)c1c[nH]c2cc(C[NH-])ccc12 | N | 390.8 |

### COCc1ccc(CCO)s1

| ion formed | atom | deprotonation enthalpy (kcal/mol) |
| --- | --- | --- |
| COCc1ccc(CC[O-])s1 | O | 367.0 |

### OB(O)OC[SiH3]

| ion formed | atom | deprotonation enthalpy (kcal/mol) |
| --- | --- | --- |
| [O-]B(O)OC[SiH3] | O | 354.8 |